**Bond lengths and angles, computed (isolated molecules, atoms numbered as in the SMILES, hydrogens last)**

N#CC[C@@H]1CSC[C@H](Cl)[C@H]1Cl

bond: length (Å)
- N1#C2: 1.156
- C2-C3: 1.463
- C3-C4: 1.537
- C4-C5: 1.527
- C5-S6: 1.799
- S6-C7: 1.799
- C7-C8: 1.519
- C8-Cl9: 1.791
- C8-C10: 1.524
- C10-Cl11: 1.791
- C10-C4: 1.532
- C3-H12: 1.088
- C3-H13: 1.090
- C4-H14: 1.092
- C5-H15: 1.092
- C5-H16: 1.090
- C7-H17: 1.087
- C7-H18: 1.091
- C8-H19: 1.088
- C10-H20: 1.091

angle: value (degrees)
- N1-C2-C3: 177.4
- C2-C3-C4: 111.8
- C3-C4-C5: 109.7
- C3-C4-C10: 111.4
- C5-C4-C10: 111.6
- C4-C5-S6: 112.6
- C5-S6-C7: 95.9
- S6-C7-C8: 111.4
- C7-C8-Cl9: 107.4
- C7-C8-C10: 112.6
- Cl9-C8-C10: 109.7
- C8-C10-Cl11: 109.0
- C8-C10-C4: 113.5
- Cl11-C10-C4: 108.8

C=CO[C@@H](/C=C/C(=C)C)c1ccncc1

bond: length (Å)
- C1=C2: 1.333
- C2-O3: 1.359
- O3-C4: 1.427
- C4-C5: 1.502
- C5=C6: 1.338
- C6-C7: 1.462
- C7=C8: 1.341
- C7-C9: 1.499
- C4-C10: 1.507
- C10:C11: 1.389
- C11:C12: 1.389
- C12:N13: 1.336
- N13:C14: 1.335
- C14:C15: 1.390
- C15:C10: 1.389
- C1-H16: 1.078
- C1-H17: 1.078
- C2-H18: 1.080
- C4-H19: 1.096
- C5-H20: 1.083
- C6-H21: 1.084
- C8-H22: 1.081
- C8-H23: 1.082
- C9-H24: 1.091
- C9-H25: 1.091
- C9-H26: 1.087
- C11-H27: 1.080
- C12-H28: 1.082
- C14-H29: 1.082
- C15-H30: 1.082

angle: value (degrees)
- C1-C2-O3: 128.3
- C2-O3-C4: 116.8
- O3-C4-C5: 105.6
- O3-C4-C10: 112.1
- C5-C4-C10: 113.5
- C4-C5-C6: 125.3
- C5-C6-C7: 124.6
- C6-C7-C8: 119.3
- C6-C7-C9: 118.9
- C8-C7-C9: 121.8
- C4-C10-C11: 121.4
- C4-C10-C15: 120.7
- C11-C10-C15: 117.9
- C10-C11-C12: 118.7

C=CO[C@@H](/C=C\C(=C)C)c1ccncc1

bond: length (Å)
- C1=C2: 1.333
- C2-O3: 1.359
- O3-C4: 1.427
- C4-C5: 1.500
- C5=C6: 1.339
- C6-C7: 1.472
- C7=C8: 1.338
- C7-C9: 1.502
- C4-C10: 1.511
- C10:C11: 1.388
- C11:C12: 1.390
- C12:N13: 1.335
- N13:C14: 1.336
- C14:C15: 1.389
- C15:C10: 1.391
- C1-H16: 1.078
- C1-H17: 1.078
- C2-H18: 1.081
- C4-H19: 1.093
- C5-H20: 1.083
- C6-H21: 1.086
- C8-H22: 1.081
- C8-H23: 1.081
- C9-H24: 1.091
- C9-H25: 1.087
- C9-H26: 1.091
- C11-H27: 1.080
- C12-H28: 1.082
- C14-H29: 1.082
- C15-H30: 1.082

angle: value (degrees)
- C1-C2-O3: 128.2
- C2-O3-C4: 116.6
- O3-C4-C5: 107.2
- O3-C4-C10: 112.1
- C5-C4-C10: 110.2
- C4-C5-C6: 125.0
- C5-C6-C7: 127.2
- C6-C7-C8: 122.1
- C6-C7-C9: 115.6
- C8-C7-C9: 122.2
- C4-C10-C11: 122.4
- C4-C10-C15: 119.8
- C11-C10-C15: 117.8
- C10-C11-C12: 118.7